## Computed reaction enthalpies from bond strengths (gas phase, 298.15 K, bond dissociation enthalpies in kcal/mol, from a machine-learned potential, ±0.6 kcal/mol)

C=Cc1ccnc(C(C)(C)C)c1 + chloromethane, CCl -> methane, C + C=Cc1cc(C(C)(C)C)ncc1Cl: ΔH -4.3 kcal/mol
  broken: H-C in C=Cc1ccnc(C(C)(C)C)c1 113.1, C-Cl in chloromethane, CCl 83.6
  formed: H-C in methane, C 104.7, C-Cl in C=Cc1cc(C(C)(C)C)ncc1Cl 96.3

C#CC1CC(CO)OC1=O + hydrogen, [H][H] -> O=C1CCC(CO)O1 + acetylene, C#C: ΔH -7.4 kcal/mol
  broken: C-C in C#CC1CC(CO)OC1=O 116.5, H-H in hydrogen, [H][H] 104.1
  formed: C-H in O=C1CCC(CO)O1 94.8, C-H in acetylene, C#C 133.2

COC(=O)CNC(=O)c1cccc(S)c1 + methane, C -> CC(=O)CNC(=O)c1cccc(S)c1 + methanol, CO: ΔH 14.6 kcal/mol
  broken: C-O in COC(=O)CNC(=O)c1cccc(S)c1 102.5, C-H in methane, C 104.7
  formed: C-C in CC(=O)CNC(=O)c1cccc(S)c1 87.9, O-H in methanol, CO 104.7

NCC(=O)NC[SiH3] + chlorine, ClCl -> NCC(=O)NC([SiH3])Cl + hydrogen chloride, Cl: ΔH -31.3 kcal/mol
  broken: C-H in NCC(=O)NC[SiH3] 87.7, Cl-Cl in chlorine, ClCl 57.8
  formed: C-Cl in NCC(=O)NC([SiH3])Cl 73.8, H-Cl in hydrogen chloride, Cl 103.0

Cc1cc2cccc(Cc3ccccc3)c2[nH]1 + chlorine, ClCl -> Cc1cc2cccc(Cc3cccc(Cl)c3)c2[nH]1 + hydrogen chloride, Cl: ΔH -29.5 kcal/mol
  broken: C-H in Cc1cc2cccc(Cc3ccccc3)c2[nH]1 112.5, Cl-Cl in chlorine, ClCl 57.8
  formed: C-Cl in Cc1cc2cccc(Cc3cccc(Cl)c3)c2[nH]1 96.8, H-Cl in hydrogen chloride, Cl 103.0